# Electron affinities of radicals, calculated (gas phase, 298.15 K, from a machine-learned potential, ±0.5 kcal/mol)

| radical | anion | electron affinity (kcal/mol) |
| --- | --- | --- |
| [CH2]S(=O)(=O)C=CCC(N)=O | [CH2-]S(=O)(=O)C=CCC(N)=O | 63.9 |
| CS(=O)(=O)C=C[CH]C(N)=O | CS(=O)(=O)C=C[CH-]C(N)=O | 61.6 |
| CS(=O)(=O)C=CCC([NH])=O | CS(=O)(=O)C=CCC([NH-])=O | 79.0 |
| N[CH]C(=O)OC[N+](=O)[O-] | N[CH-]C(=O)OC[N+](=O)[O-] | 37.7 |
| [C]#CNC(N)=O | [C-]#CNC(N)=O | 67.2 |
| C#C[N]C(N)=O | C#C[N-]C(N)=O | 63.1 |
| C#CNC([NH])=O | C#CNC([NH-])=O | 71.1 |
| CN(C)CC#C[CH]C(=O)O | CN(C)CC#C[CH-]C(=O)O | 48.4 |
| CN(C)CC#CCC([O])=O | CN(C)CC#CCC(=O)[O-] | 85.4 |
| [CH2]S(=O)(=O)c1ncccc1O | [CH2-]S(=O)(=O)c1ncccc1O | 62.4 |
| CS(=O)(=O)c1ncccc1[O] | CS(=O)(=O)c1ncccc1[O-] | 78.2 |
| C=C(C)COC([O])=O | C=C(C)COC(=O)[O-] | 86.8 |